Calculated positions (Å) and forces (meV/Å, ±9), a distorted molecule. Atoms in the order of the SMILES, hydrogens last

# C/N=C(\CCO)CB(O)O

Energy above the relaxed shape: 3156 meV

{"atoms": ["C", "N", "C", "C", "C", "O", "C", "B", "O", "O", "H", "H", "H", "H", "H", "H", "H", "H", "H", "H", "H", "H"],
 "positions": [[-0.318, -2.003, -1.828], [-0.629, -0.576, -1.44], [-0.89, -0.126, -0.205], [-0.705, -0.996, 0.873], [0.557, -0.72, 1.717], [0.529, 0.469, 2.464], [-0.827, 1.396, -0.194], [0.621, 1.989, -0.603], [1.206, 1.61, -1.75], [1.215, 2.623, 0.454], [0.252, -2.499, -0.974], [-1.318, -2.567, -1.662], [-0.013, -2.269, -2.661], [-0.981, -2.049, 0.789], [-1.46, -0.617, 1.529], [1.513, -0.765, 1.157], [0.349, -1.405, 2.446], [0.979, 1.138, 1.916], [-1.493, 1.812, -0.982], [-1.113, 1.696, 0.673], [0.769, 0.97, -2.273], [2.053, 2.814, 0.03]],
 "forces": [[-5529.0, 1161.0, 12177.0], [0.0, 302.0, -694.0], [2741.0, -362.0, -7714.0], [-853.0, 381.0, 3176.0], [-70.0, 795.0, -1196.0], [389.0, 1237.0, -920.0], [949.0, -1801.0, -5262.0], [-2482.0, -2509.0, 1222.0], [1921.0, 2068.0, 841.0], [831.0, 254.0, -1509.0], [-18.0, 563.0, -1288.0], [1222.0, 707.0, -576.0], [3196.0, -1138.0, -8054.0], [616.0, 173.0, -619.0], [-744.0, -99.0, 1362.0], [-570.0, -629.0, 335.0], [990.0, -2456.0, 1840.0], [-491.0, -45.0, 598.0], [27.0, -559.0, 542.0], [-1820.0, 2411.0, 5509.0], [-1297.0, -1110.0, -469.0], [992.0, 653.0, 696.0]]}